# Calculated enthalpies of homolysis (isolated molecules, 298.15 K, machine-learned potential, ±2 kJ/mol)

## COC(=O)c1ccc(OC)cc1

bond: radicals formed | enthalpy of homolysis (kJ/mol)
C-O: methyl radical ([CH3]) + COc1ccc(C([O])=O)cc1 | 364.6
C-O: methoxy radical (C[O]) + COc1ccc([C]=O)cc1 | 418.8
C-C: CO[C]=O + COc1cc[c]cc1 | 459.4
C-O: COC(=O)c1cc[c]cc1 + methoxy radical (C[O]) | 430.3
C-O: COC(=O)c1ccc([O])cc1 + methyl radical ([CH3]) | 278.2
C-H: [CH2]OC(=O)c1ccc(OC)cc1 + hydrogen atom ([H]) | 414.4
C-H: COC(=O)c1[c]cc(OC)cc1 + hydrogen atom ([H]) | 474.8
C-H: COC(=O)c1c[c]c(OC)cc1 + hydrogen atom ([H]) | 472.0
C-H: [CH2]Oc1ccc(C(=O)OC)cc1 + hydrogen atom ([H]) | 410.1

## COC(=O)c1ccc(OP(=O)(O)O)cc1

C-O: methyl radical ([CH3]) + [O]C(=O)c1ccc(OP(=O)(O)O)cc1 | 367.5
C-O: methoxy radical (C[O]) + O=[C]c1ccc(OP(=O)(O)O)cc1 | 421.3
C-C: CO[C]=O + O=P(O)(O)Oc1cc[c]cc1 | 454.1
C-O: COC(=O)c1cc[c]cc1 + [O]P(=O)(O)O | 446.3
O-P: COC(=O)c1ccc([O])cc1 + O=[P](O)O | 384.3
O-P: COC(=O)c1ccc(O[P](=O)O)cc1 + hydroxyl radical ([OH]) | 515.9
C-H: [CH2]OC(=O)c1ccc(OP(=O)(O)O)cc1 + hydrogen atom ([H]) | 415.4
C-H: COC(=O)c1[c]cc(OP(=O)(O)O)cc1 + hydrogen atom ([H]) | 476.4
C-H: COC(=O)c1c[c]c(OP(=O)(O)O)cc1 + hydrogen atom ([H]) | 481.0
O-H: COC(=O)c1ccc(OP([O])(=O)O)cc1 + hydrogen atom ([H]) | 482.7

## COC(=O)c1ccc(OS(=O)(=O)O)cc1

C-O: methyl radical ([CH3]) + [O]C(=O)c1ccc(OS(=O)(=O)O)cc1 | 370.8
C-O: methoxy radical (C[O]) + O=[C]c1ccc(OS(=O)(=O)O)cc1 | 424.1
C-C: CO[C]=O + O=S(=O)(O)Oc1cc[c]cc1 | 452.2
C-O: COC(=O)c1cc[c]cc1 + [O]S(=O)(=O)O | 424.0
O-S: COC(=O)c1ccc([O])cc1 + O=[S](=O)O | 256.0
O-S: COC(=O)c1ccc(O[S](=O)=O)cc1 + hydroxyl radical ([OH]) | 386.4
C-H: [CH2]OC(=O)c1ccc(OS(=O)(=O)O)cc1 + hydrogen atom ([H]) | 416.7
C-H: COC(=O)c1[c]cc(OS(=O)(=O)O)cc1 + hydrogen atom ([H]) | 478.1
C-H: COC(=O)c1c[c]c(OS(=O)(=O)O)cc1 + hydrogen atom ([H]) | 482.2
O-H: COC(=O)c1ccc(OS([O])(=O)=O)cc1 + hydrogen atom ([H]) | 456.9

## COC(=O)c1ccc(O[N+](=O)[O-])cc1

C-O: methyl radical ([CH3]) + [O]C(=O)c1ccc(O[N+](=O)[O-])cc1 | 370.5
C-O: methoxy radical (C[O]) + O=[C]c1ccc(O[N+](=O)[O-])cc1 | 423.7
C-C: CO[C]=O + O=[N+]([O-])Oc1cc[c]cc1 | 451.2
C-O: COC(=O)c1cc[c]cc1 + [O][N+](=O)[O-] | 391.4
C-H: [CH2]OC(=O)c1ccc(O[N+](=O)[O-])cc1 + hydrogen atom ([H]) | 416.2
C-H: COC(=O)c1[c]cc(O[N+](=O)[O-])cc1 + hydrogen atom ([H]) | 477.9
C-H: COC(=O)c1c[c]c(O[N+](=O)[O-])cc1 + hydrogen atom ([H]) | 481.9
N-O: COC(=O)c1ccc([O])cc1 + O=[N+][O-] | 73.5

## COC(=O)c1ccc(Oc2ccccc2)cc1

C-O: methyl radical ([CH3]) + [O]C(=O)c1ccc(Oc2ccccc2)cc1 | 364.6
C-O: methoxy radical (C[O]) + O=[C]c1ccc(Oc2ccccc2)cc1 | 419.0
C-C: CO[C]=O + [c]1ccc(Oc2ccccc2)cc1 | 457.4
C-O: COC(=O)c1cc[c]cc1 + phenoxy radical ([O]c1ccccc1) | 341.7
C-O: COC(=O)c1ccc([O])cc1 + phenyl radical ([c]1ccccc1) | 342.9
C-H: [CH2]OC(=O)c1ccc(Oc2ccccc2)cc1 + hydrogen atom ([H]) | 414.5
C-H: COC(=O)c1[c]cc(Oc2ccccc2)cc1 + hydrogen atom ([H]) | 475.1
C-H: COC(=O)c1c[c]c(Oc2ccccc2)cc1 + hydrogen atom ([H]) | 475.8
C-H: COC(=O)c1ccc(Oc2[c]cccc2)cc1 + hydrogen atom ([H]) | 476.4
C-H: COC(=O)c1ccc(Oc2c[c]ccc2)cc1 + hydrogen atom ([H]) | 472.2
C-H: COC(=O)c1ccc(Oc2cc[c]cc2)cc1 + hydrogen atom ([H]) | 474.6

## COC(=O)c1ccc(P(C)C)cc1

C-O: methyl radical ([CH3]) + CP(C)c1ccc(C([O])=O)cc1 | 365.9
C-O: methoxy radical (C[O]) + CP(C)c1ccc([C]=O)cc1 | 420.4
C-C: CO[C]=O + CP(C)c1cc[c]cc1 | 451.0
C-P: COC(=O)c1cc[c]cc1 + C[P]C | 356.2
C-P: COC(=O)c1ccc([P]C)cc1 + methyl radical ([CH3]) | 292.2
C-H: [CH2]OC(=O)c1ccc(P(C)C)cc1 + hydrogen atom ([H]) | 414.8
C-H: COC(=O)c1[c]cc(P(C)C)cc1 + hydrogen atom ([H]) | 474.1
C-H: COC(=O)c1c[c]c(P(C)C)cc1 + hydrogen atom ([H]) | 467.2
C-H: [CH2]P(C)c1ccc(C(=O)OC)cc1 + hydrogen atom ([H]) | 406.6

## COC(=O)c1ccc(S(C)(=O)=O)cc1

C-O: methyl radical ([CH3]) + CS(=O)(=O)c1ccc(C([O])=O)cc1 | 371.4
C-O: methoxy radical (C[O]) + CS(=O)(=O)c1ccc([C]=O)cc1 | 424.5
C-C: CO[C]=O + CS(=O)(=O)c1cc[c]cc1 | 448.1
C-S: COC(=O)c1cc[c]cc1 + C[S](=O)=O | 343.5
C-S: COC(=O)c1ccc([S](=O)=O)cc1 + methyl radical ([CH3]) | 300.8
C-H: [CH2]OC(=O)c1ccc(S(C)(=O)=O)cc1 + hydrogen atom ([H]) | 416.3
C-H: COC(=O)c1[c]cc(S(C)(=O)=O)cc1 + hydrogen atom ([H]) | 477.7
C-H: COC(=O)c1c[c]c(S(C)(=O)=O)cc1 + hydrogen atom ([H]) | 479.6
C-H: [CH2]S(=O)(=O)c1ccc(C(=O)OC)cc1 + hydrogen atom ([H]) | 436.6

## COC(=O)c1ccc(S)cc1

C-O: methyl radical ([CH3]) + [O]C(=O)c1ccc(S)cc1 | 366.9
C-O: methoxy radical (C[O]) + O=[C]c1ccc(S)cc1 | 420.9
C-C: CO[C]=O + Sc1cc[c]cc1 | 455.7
C-S: COC(=O)c1cc[c]cc1 + sulfanyl radical ([SH]) | 369.1
C-H: [CH2]OC(=O)c1ccc(S)cc1 + hydrogen atom ([H]) | 414.9
C-H: COC(=O)c1[c]cc(S)cc1 + hydrogen atom ([H]) | 475.8
C-H: COC(=O)c1c[c]c(S)cc1 + hydrogen atom ([H]) | 475.4
S-H: COC(=O)c1ccc([S])cc1 + hydrogen atom ([H]) | 341.3